Acidities (calculated, gas phase, 298.15 K, machine-learned potential, ±2 kJ/mol)

CS(=O)(=O)C1CC([N+](=O)[O-])C(=O)O1:

ion formed: atom | deprotonation enthalpy (kJ/mol)
CS(=O)(=O)C1C[C-]([N+](=O)[O-])C(=O)O1: C | 1361
[CH2-]S(=O)(=O)C1CC([N+](=O)[O-])C(=O)O1: C | 1446
CS(=O)(=O)[C-]1CC([N+](=O)[O-])C(=O)O1: C | 1457

CS(=O)(=O)OCCc1ccc(F)cc1:

[CH2-]S(=O)(=O)OCCc1ccc(F)cc1: C | 1501

C#CCCO[SiH3]:

[C-]#CCCO[SiH3]: C | 1575

ONc1ccco1:

O[N-]c1ccco1: N | 1498
[O-]Nc1ccco1: O | 1524

C=Cc1c[nH]c2cc(C(=O)O)ccc12:

C=Cc1c[n-]c2cc(C(=O)O)ccc12: N | 1404
C=Cc1c[nH]c2cc(C(=O)[O-])ccc12: O | 1424

CSc1nc(F)c[nH]1:

CSc1nc(F)c[n-]1: N | 1420

CN(C=CN)CCC(=O)O:

CN(C=CN)CCC(=O)[O-]: O | 1422
CN(C=C[NH-])CCC(=O)O: N | 1506
CN(C=CN)C[CH-]C(=O)O: C | 1527

COC(=O)c1cc(C#N)[nH]n1:

COC(=O)c1cc(C#N)[n-]n1: N | 1358

CC(=O)C1CCCCC1F:

CC(=O)[C-]1CCCCC1F: C | 1504
[CH2-]C(=O)C1CCCCC1F: C | 1514